**Reaction energies (calculated, isolated molecules, 298.15 K, ±3 kJ/mol)**

reaction: type, ΔH (kJ/mol), Gibbs energy of reaction (kJ/mol)
- COC(=O)C1CCC(O)C1 + O ⇌ CO + O=C(O)C1CCC(O)C1: hydrolysis of the C(=O)-O bond, 22.2, 16.8
- COC(=O)C1CCC(O)C1 ⇌ COC(=O)C1CCC(=O)C1 + [H][H]: loss of hydrogen from the alcohol, 60.1, 19.9